Distorted molecules: calculated positions (Å), relaxed positions (Å), forces (eV/Å, ±0.009) and work on the way back, half of force times distance (eV); atoms in the order of the SMILES, hydrogens last

## CN(C)/C=C/C[SiH3]

atom,x (Å),y (Å),z (Å),x0 (Å),y0 (Å),z0 (Å),Fx (eV/Å),Fy (eV/Å),Fz (eV/Å),work (eV)
C1,-0.588,-2.097,0.929,-0.578,-2.092,0.867,0.029,-0.320,-3.447,0.106
N2,0.254,-1.788,-0.320,0.260,-1.745,-0.256,0.267,0.700,2.449,0.094
C3,1.653,-2.204,-0.042,1.622,-2.226,-0.130,-3.170,-2.229,-7.427,0.400
C4,0.239,-0.436,-0.732,0.156,-0.434,-0.710,-5.364,1.250,3.485,0.262
C5,-0.753,0.502,-0.305,-0.742,0.487,-0.329,5.783,-0.378,-3.946,0.082
C6,-0.782,1.922,-0.846,-0.803,1.864,-0.925,-1.902,-1.485,-1.724,0.131
Si7,-0.362,3.262,0.328,-0.328,3.163,0.342,2.134,-4.120,1.121,0.248
H8,-1.612,-1.903,0.624,-1.625,-1.940,0.610,-0.186,-0.241,0.218,0.004
H9,-0.426,-3.139,1.123,-0.432,-3.143,1.107,-0.182,-0.556,0.003,0.002
H10,-0.389,-1.578,1.814,-0.350,-1.492,1.759,0.774,1.346,1.143,0.042
H11,1.580,-3.273,-0.011,1.613,-3.308,-0.010,0.664,-0.530,0.497,0.020
H12,2.186,-1.919,-0.999,2.177,-1.985,-1.035,-0.183,-0.601,0.984,0.003
H13,2.104,-1.744,0.666,2.147,-1.782,0.726,2.663,2.775,5.194,0.160
H14,0.908,-0.178,-1.459,0.877,-0.188,-1.481,1.791,0.606,-1.759,-0.011
H15,-1.444,0.289,0.364,-1.455,0.262,0.453,-2.942,-1.330,3.131,0.173
H16,-1.837,2.055,-1.293,-1.808,2.088,-1.293,1.322,0.144,0.666,0.022
H17,-0.146,1.883,-1.720,-0.130,1.940,-1.782,0.347,0.508,-0.292,0.026
H18,1.084,2.966,0.703,1.082,2.986,0.741,-0.638,0.379,0.027,0.005
H19,-1.207,3.022,1.433,-1.179,3.016,1.541,-0.767,0.136,1.261,0.057
H20,-0.465,4.467,-0.185,-0.505,4.530,-0.195,-0.442,3.948,-1.586,0.141

Sum of the work: 1.968 eV. Energy above the relaxed shape: 1.879 eV

## CC#CCOCOCBr

atom,x (Å),y (Å),z (Å),x0 (Å),y0 (Å),z0 (Å),Fx (eV/Å),Fy (eV/Å),Fz (eV/Å),work (eV)
C1,-1.415,-2.955,1.977,-1.415,-2.955,1.977,-0.033,0.023,0.003,0.000
C2,-0.563,-1.838,1.581,-0.563,-1.838,1.581,0.021,0.023,-0.009,0.000
C3,0.147,-0.919,1.255,0.147,-0.919,1.255,-0.020,-0.033,0.003,0.000
C4,1.001,0.196,0.843,1.001,0.196,0.843,0.034,0.019,-0.015,0.000
O5,1.259,0.206,-0.559,1.259,0.206,-0.559,0.037,-0.028,0.043,0.000
C6,0.119,0.404,-1.332,0.119,0.404,-1.332,-0.089,0.104,-0.010,0.000
O7,-0.404,1.713,-1.200,-0.404,1.713,-1.200,-0.350,-0.486,0.491,0.000
C8,0.446,2.703,-1.634,0.446,2.703,-1.634,0.188,0.291,2.075,0.000
Br9,0.577,2.769,-3.446,0.588,2.774,-3.603,0.220,0.130,-3.386,0.267
H10,-2.194,-3.122,1.235,-2.194,-3.122,1.235,0.006,-0.004,0.007,0.000
H11,-0.834,-3.868,2.076,-0.834,-3.868,2.076,0.009,-0.021,0.004,0.000
H12,-1.897,-2.749,2.931,-1.897,-2.749,2.931,0.011,-0.002,-0.012,0.000
H13,0.546,1.141,1.147,0.546,1.141,1.147,-0.009,0.007,-0.006,0.000
H14,1.977,0.117,1.314,1.977,0.117,1.314,-0.016,0.002,-0.007,0.000
H15,0.418,0.224,-2.364,0.418,0.224,-2.364,0.010,-0.043,0.018,0.000
H16,-0.693,-0.254,-1.028,-0.693,-0.254,-1.028,0.011,0.008,-0.023,0.000
H17,0.032,3.660,-1.347,0.032,3.660,-1.347,0.038,-0.044,0.402,0.000
H18,1.468,2.566,-1.292,1.468,2.566,-1.292,-0.068,0.054,0.419,0.000

Sum of the work: 0.267 eV. Energy above the relaxed shape: 0.236 eV

## C[Si](C)(C)C[C@H](C=O)[N+](=O)[O-]

atom,x (Å),y (Å),z (Å),x0 (Å),y0 (Å),z0 (Å),Fx (eV/Å),Fy (eV/Å),Fz (eV/Å),work (eV)
C1,0.256,-2.079,-0.712,0.256,-2.079,-0.712,-0.002,0.008,-0.015,0.000
Si2,0.710,-0.271,-0.773,0.710,-0.271,-0.773,-0.005,-0.078,0.072,0.000
C3,2.186,0.070,0.313,2.186,0.070,0.313,-0.007,0.039,0.015,0.000
C4,1.057,0.273,-2.523,1.057,0.273,-2.523,-0.023,0.014,0.029,0.000
C5,-0.788,0.736,-0.187,-0.788,0.736,-0.187,1.079,1.540,-0.813,0.000
C6,-1.397,0.464,1.111,-1.465,0.259,1.098,-2.768,-9.130,-0.684,1.034
C7,-2.636,1.168,1.423,-2.636,1.168,1.423,-0.320,2.313,0.666,0.000
O8,-3.738,0.943,0.997,-3.738,0.943,0.997,0.343,-0.451,-0.073,0.000
N9,-0.488,0.300,2.229,-0.488,0.300,2.229,0.781,1.372,0.480,0.000
O10,-0.181,-0.758,2.756,-0.181,-0.758,2.756,-0.468,0.153,-0.539,0.000
O11,-0.054,1.399,2.544,-0.054,1.399,2.544,0.772,0.594,0.883,0.000
H12,0.082,-2.406,0.314,0.082,-2.406,0.314,-0.011,0.001,0.006,0.000
H13,-0.645,-2.287,-1.292,-0.645,-2.287,-1.292,-0.002,0.003,0.007,0.000
H14,1.061,-2.692,-1.121,1.061,-2.692,-1.121,0.009,0.007,-0.002,0.000
H15,2.038,-0.280,1.335,2.038,-0.280,1.335,0.003,-0.003,-0.001,0.000
H16,3.065,-0.440,-0.086,3.065,-0.440,-0.086,0.008,-0.009,-0.005,0.000
H17,2.409,1.137,0.352,2.409,1.137,0.352,0.001,-0.014,0.001,0.000
H18,1.908,-0.273,-2.934,1.908,-0.273,-2.934,-0.018,0.003,0.020,0.000
H19,1.294,1.337,-2.567,1.294,1.337,-2.567,-0.001,0.004,-0.001,0.000
H20,0.200,0.092,-3.172,0.200,0.092,-3.172,-0.006,-0.003,-0.013,0.000
H21,-0.511,1.787,-0.074,-0.511,1.787,-0.074,0.398,0.292,-0.721,0.000
H22,-1.552,0.690,-0.968,-1.552,0.690,-0.968,-0.083,-0.036,0.206,0.000
H23,-1.806,-0.770,1.026,-1.806,-0.770,1.026,0.838,3.159,0.112,0.000
H24,-2.400,2.063,2.021,-2.400,2.063,2.021,-0.519,0.219,0.370,0.000

Sum of the work: 1.034 eV. Energy above the relaxed shape: 1.172 eV